Computed conformers of COc1ccc(CC[C@H](Br)CC(=O)O)cc1 (isolated molecules, atoms numbered as in the SMILES, hydrogens last, ±0.004 eV)

| conformer | shape | energy above the lowest (eV) |
| --- | --- | --- |
| 1 | C1-O2-C3-C4 1°; C5-C6-C7-C8 -78°; C6-C7-C8-C9 -58°; C7-C8-C9-Br10 -63°; C8-C9-C11-C12 -170° | 0.000 |
| 2 | C1-O2-C3-C4 180°; C5-C6-C7-C8 -92°; C6-C7-C8-C9 -178°; C7-C8-C9-Br10 -67°; C8-C9-C11-C12 -71° | 0.017 |
| 3 | C1-O2-C3-C4 0°; C5-C6-C7-C8 57°; C6-C7-C8-C9 72°; C7-C8-C9-Br10 64°; C8-C9-C11-C12 -62° | 0.026 |
| 4 | C1-O2-C3-C4 -179°; C5-C6-C7-C8 -125°; C6-C7-C8-C9 77°; C7-C8-C9-Br10 68°; C8-C9-C11-C12 -61° | 0.027 |
| 5 | C1-O2-C3-C4 0°; C5-C6-C7-C8 90°; C6-C7-C8-C9 -177°; C7-C8-C9-Br10 -64°; C8-C9-C11-C12 -169° | 0.036 |